Bonds broken and formed, computed (gas phase, 298.15 K, bond dissociation enthalpies in kJ/mol, ±2 kJ/mol)

CC(=O)OC(=O)CCC(=O)C#N + CCl -> COC(=O)CCC(=O)C#N + CC(=O)Cl
Broken: O-C in CC(=O)OC(=O)CCC(=O)C#N 384, C-Cl in CCl 350
Formed: O-C in COC(=O)CCC(=O)C#N 376, C-Cl in CC(=O)Cl 352
ΔH = 734 - 728 = 6 kJ/mol

CC(=O)OC(=O)CCC=O + N -> CC(=O)OC(=O)CN + CC=O
Broken: C-C in CC(=O)OC(=O)CCC=O 336, N-H in N 449
Formed: C-N in CC(=O)OC(=O)CN 341, C-H in CC=O 399
ΔH = 785 - 740 = 45 kJ/mol

CN(C)C(=O)CCC(=O)CO + F -> O=C(CO)CF + CC(=O)N(C)C
Broken: C-C in CN(C)C(=O)CCC(=O)CO 351, F-H in F 570
Formed: C-F in O=C(CO)CF 433, C-H in CC(=O)N(C)C 414
ΔH = 921 - 847 = 74 kJ/mol